## Calculated geometry of C1CC[C@@H]2C[C@@H](OC3CC3)CC[C@H]2C1, C13H22O (isolated molecules, Å, at the energy minimum)

Rotational constants (GHz): 1.772, 0.320, 0.296

36
C1CC[C@@H]2C[C@@H](OC3CC3)CC[C@H]2C1
C 2.5820 -2.6527 -0.9139
C 3.4396 -1.5247 -0.3523
C 2.6006 -0.6088 0.5294
C 1.3902 -0.0386 -0.2052
C 0.5390 0.8223 0.7417
C -0.9320 0.8785 0.3478
O -1.4624 2.0755 0.9099
C -2.8531 2.0946 0.9586
C -3.4478 2.8320 2.1045
C -3.5320 1.3225 2.0513
C -1.0660 0.8232 -1.1630
C -0.5989 -0.5463 -1.6742
C 0.5460 -1.1457 -0.8392
C 1.3991 -2.0843 -1.6873
H 3.1761 -3.3030 -1.5578
H 2.2156 -3.2707 -0.0885
H 3.8633 -0.9485 -1.1804
H 4.2789 -1.9283 0.2159
H 2.2410 -1.1804 1.3922
H 3.2062 0.2090 0.9272
H 1.7594 0.5923 -1.0237
H 0.6227 0.4424 1.7624
H 0.9119 1.8481 0.7544
H -1.4742 0.0292 0.7818
H -3.3516 2.1604 -0.0015
H -2.7467 3.2556 2.8064
H -4.3459 3.4048 1.9340
H -4.4880 0.8638 1.8496
H -2.8848 0.7791 2.7234
H -2.0951 1.0078 -1.4709
H -0.4560 1.6247 -1.5860
H -1.4377 -1.2452 -1.6834
H -0.2681 -0.4476 -2.7104
H 0.1171 -1.7328 -0.0167
H 1.7764 -1.5214 -2.5484
H 0.7753 -2.8872 -2.0876